Distorted molecules, calculated positions (Å) and forces (eV/Å, ±0.009). Atoms in the order of the SMILES, hydrogens last

## N#C/C=C\[C@H]1CO1

Energy above the relaxed shape: 4.211 eV

Positions:
N1 -1.383 2.238 2.047
C2 -1.485 1.361 1.339
C3 -1.657 0.236 0.428
C4 -0.631 -0.427 -0.292
C5 0.577 0.137 -0.319
C6 1.831 -0.741 -0.419
O7 1.372 0.127 -1.494
H8 -2.693 -0.183 0.315
H9 -0.972 -1.029 -0.995
H10 0.754 1.180 0.273
H11 1.565 -1.861 -0.636
H12 2.579 -0.690 -0.154

Forces:
N1 0.315 2.600 2.077
C2 -0.303 -3.628 -2.881
C3 0.405 -1.804 -0.926
C4 -6.461 3.805 4.175
C5 8.174 4.144 2.119
C6 -24.954 -4.052 -9.859
O7 0.212 -0.815 0.037
H8 1.154 0.683 0.355
H9 -1.061 -3.279 -2.872
H10 -0.666 -2.693 -1.235
H11 0.342 2.056 0.338
H12 22.841 2.982 8.672

## C#CCC(=O)O[C@H](C)Cc1ccc([N+](=O)[O-])cc1

Energy above the relaxed shape: 6.172 eV

Positions:
C1 -0.526 0.098 3.150
C2 -1.151 -0.685 2.646
C3 -1.854 -1.555 2.034
C4 -2.111 -1.292 0.511
O5 -3.073 -1.043 0.015
O6 -0.991 -1.707 -0.086
C7 -0.897 -1.240 -1.442
C8 -1.482 -2.387 -2.329
C9 0.417 -0.889 -1.853
C10 0.984 0.314 -0.959
C11 0.786 1.601 -1.396
C12 1.165 2.605 -0.654
C13 1.717 2.301 0.665
N14 2.199 3.428 1.343
O15 2.591 3.321 2.535
O16 1.993 4.666 1.013
C17 1.993 1.128 0.981
C18 1.811 0.010 0.141
H19 0.004 0.790 3.505
H20 -1.510 -2.581 2.187
H21 -3.057 -1.691 2.457
H22 -1.612 -0.340 -1.691
H23 -2.598 -2.563 -2.140
H24 -0.705 -3.307 -2.179
H25 -1.391 -2.111 -3.439
H26 0.583 -0.630 -2.795
H27 1.062 -1.626 -1.661
H28 0.063 1.793 -2.309
H29 1.081 3.729 -0.853
H30 2.513 1.100 1.960
H31 1.885 -0.948 0.636

Forces:
C1 2.384 2.824 2.138
C2 -0.994 -0.982 -0.298
C3 -9.346 -6.846 -3.561
C4 7.368 -4.009 5.940
O5 -8.066 2.948 -4.040
O6 1.630 1.495 -1.412
C7 -5.189 -0.400 -2.321
C8 1.307 -0.921 -0.967
C9 1.545 3.529 4.906
C10 0.889 -4.060 -0.868
C11 -3.491 -0.655 -3.644
C12 1.261 4.723 3.424
C13 -1.993 7.482 -6.669
N14 -0.626 5.676 5.011
O15 0.288 -1.774 -1.468
O16 0.230 -3.326 -1.598
C17 3.622 -7.052 4.070
C18 -2.522 1.494 0.514
H19 3.794 4.898 2.730
H20 0.241 0.041 -0.476
H21 3.155 0.739 -0.799
H22 1.155 -1.429 1.234
H23 1.887 -0.175 0.075
H24 -2.398 1.707 -0.255
H25 -0.093 -0.263 1.522
H26 -0.231 1.114 -4.221
H27 2.463 -3.267 0.742
H28 1.884 -0.484 1.643
H29 -0.107 -1.970 -0.061
H30 -0.284 -0.789 -0.578
H31 0.236 -0.268 -0.715

## O=C(O)[C@H]1C=C(CCl)C1

Energy above the relaxed shape: 0.736 eV

Positions:
O1 -0.587 1.977 -1.710
C2 0.258 1.932 -0.856
O3 0.778 3.042 -0.291
C4 0.841 0.691 -0.246
C5 0.108 0.293 1.133
C6 -0.291 -0.914 0.469
C7 -1.094 -2.051 0.963
Cl8 -0.137 -3.568 0.890
C9 0.364 -0.651 -0.872
H10 0.331 3.792 -0.703
H11 1.919 0.807 -0.139
H12 0.001 0.703 1.983
H13 -1.394 -1.911 1.997
H14 -1.970 -2.222 0.344
H15 1.171 -1.335 -1.130
H16 -0.313 -0.527 -1.714

Forces:
O1 -0.040 -0.009 -0.049
C2 0.065 -0.042 0.049
O3 0.006 0.014 0.019
C4 -0.347 0.204 1.112
C5 0.620 -6.107 -10.239
C6 0.607 2.695 2.219
C7 -0.019 -0.065 -0.071
Cl8 0.018 -0.052 0.000
C9 -0.081 0.485 0.938
H10 -0.005 0.000 -0.005
H11 -0.017 -0.015 -0.017
H12 -0.753 2.873 5.983
H13 0.009 0.013 -0.021
H14 -0.033 -0.021 -0.010
H15 -0.007 0.011 0.041
H16 -0.021 0.015 0.050